## Reaction enthalpies from bond strengths (calculated, gas phase, 298.15 K, bond dissociation enthalpies in kJ/mol, machine-learned potential, ±2 kJ/mol)

CC(=O)OCCN(C)C + chlorine, ClCl -> CC(=O)OC(Cl)CN(C)C + hydrogen chloride, Cl
Broken: C-H in CC(=O)OCCN(C)C 412.4, Cl-Cl in chlorine, ClCl 242.0
Formed: C-Cl in CC(=O)OC(Cl)CN(C)C 348.6, H-Cl in hydrogen chloride, Cl 431.1
ΔH = 654.4 - 779.7 = -125.3 kJ/mol

CC(C)C(Br)Cc1ccc([N+](=O)[O-])cc1 + hydrogen fluoride, F -> O=[N+]([O-])c1ccc(F)cc1 + CC(C)C(C)Br
Broken: C-C in CC(C)C(Br)Cc1ccc([N+](=O)[O-])cc1 426.4, F-H in hydrogen fluoride, F 570.3
Formed: C-F in O=[N+]([O-])c1ccc(F)cc1 529.9, C-H in CC(C)C(C)Br 417.4
ΔH = 996.7 - 947.3 = 49.4 kJ/mol